Isomers of C6H9ClS (calculated, isolated molecules, 298.15 K, ±0.4 kcal/mol)

isomer: enthalpy above the lowest of these (kcal/mol)
CC#C[C@H](Cl)CSC: 13.8
CC#CCSCCCl: 13.0
C#CC[C@H](Cl)CCS: 11.7
S/C=C(/CCl)C1CC1: 6.4
S/C=C\[C@H]1C[C@@H]1CCl: 5.4
C=CCS/C=C\CCl: 3.8
S=C(Cl)CC1CCC1: 3.2
C=CCC(=S)CCCl: 0.0